Reaction energies, calculated (gas phase, 298.15 K, machine-learned potential, ±1 kcal/mol):

reaction	reaction enthalpy (kcal/mol)	ΔG (kcal/mol)
O=C(c1cnno1)C1CCCC2(Cl)CCCCC12 + hydrogen chloride (Cl) ⇌ O=C(c1cnno1)C1CCCC2CCCCC21 + chlorine (ClCl)	33.4	32.1
O=C(c1onnc1[N+](=O)[O-])C1CCCC2CCCCC21 + water (O) ⇌ O=C(c1cnno1)C1CCCC2CCCCC21 + nitric acid (O[N+](=O)[O-])	15.0	13.0
ON=C(c1cnno1)C1CCCC2CCCCC21 + water (O) ⇌ O=C(c1cnno1)C1CCCC2CCCCC21 + hydroxylamine (NO)	11.7	9.9
OC(c1cnno1)C1CCCC2CCCCC21 ⇌ O=C(c1cnno1)C1CCCC2CCCCC21 + hydrogen ([H][H])	15.0	6.4
CN=C(c1cnno1)C1CCCC2CCCCC21 + water (O) ⇌ O=C(c1cnno1)C1CCCC2CCCCC21 + methylamine (CN)	2.1	0.7
Cc1cnno1 + O=CC1CCCC2CCCCC12 ⇌ O=C(c1cnno1)C1CCCC2CCCCC21 + methane (C)	-6.8	-4.2
COC(O)(c1cnno1)C1CCCC2CCCCC21 ⇌ O=C(c1cnno1)C1CCCC2CCCCC21 + methanol (CO)	5.0	-8.7
CC1CCCC2CCCCC12 + O=Cc1cnno1 ⇌ O=C(c1cnno1)C1CCCC2CCCCC21 + methane (C)	-12.0	-9.5
O=C(c1nonc1[N+](=O)[O-])C(B(O)O)c1nnnn1C#CCCO + water (O) ⇌ O=C(c1cnon1)C(B(O)O)c1nnnn1C#CCCO + nitric acid (O[N+](=O)[O-])	14.4	11.5
COC(O)(c1cnon1)C(B(O)O)c1nnnn1C#CCCO ⇌ O=C(c1cnon1)C(B(O)O)c1nnnn1C#CCCO + methanol (CO)	6.1	-7.3
O=CCC#Cn1nnnc1C(B(O)O)C(=O)c1cnon1 + hydrogen ([H][H]) ⇌ O=C(c1cnon1)C(B(O)O)c1nnnn1C#CCCO	-19.7	-11.6
O=C(c1cnon1)C(B(O)O)c1nnnn1C#CC(Cl)CO + hydrogen chloride (Cl) ⇌ O=C(c1cnon1)C(B(O)O)c1nnnn1C#CCCO + chlorine (ClCl)	24.0	22.9
OCCC#Cn1nnnc1C(B(O)O)C(O)c1cnon1 ⇌ O=C(c1cnon1)C(B(O)O)c1nnnn1C#CCCO + hydrogen ([H][H])	19.1	9.8
O=C(c1nonc1Cl)C(B(O)O)c1nnnn1C#CCCO + hydrogen chloride (Cl) ⇌ O=C(c1cnon1)C(B(O)O)c1nnnn1C#CCCO + chlorine (ClCl)	19.8	19.1
OCCC#Cn1nnnc1C(B(O)O)C(=NO)c1cnon1 + water (O) ⇌ O=C(c1cnon1)C(B(O)O)c1nnnn1C#CCCO + hydroxylamine (NO)	10.0	7.3
C=CC#Cn1nnnc1C(B(O)O)C(=O)c1cnon1 + water (O) ⇌ O=C(c1cnon1)C(B(O)O)c1nnnn1C#CCCO	-3.1	7.8